**Calculated electron affinities of radicals (isolated molecules, 298.15 K, ±2 kJ/mol)**

radical                anion                   electron affinity (kJ/mol)
[CH2]C(=O)Oc1ccc(F)o1  [CH2-]C(=O)Oc1ccc(F)o1  229.2